Reaction enthalpies from bond strengths, calculated (isolated molecules, 298.15 K, bond dissociation enthalpies in kcal/mol, ±0.5 kcal/mol)

COC1CC(C#N)OC1=O + hydrogen ([H][H]) -> methane (C) + N#CC1CC(O)C(=O)O1: ΔH -23.4 kcal/mol
  broken: C-O in COC1CC(C#N)OC1=O 86.4, H-H in hydrogen ([H][H]) 104.1
  formed: C-H in methane (C) 104.7, O-H in N#CC1CC(O)C(=O)O1 109.2